## Bond dissociation enthalpies (calculated, isolated molecules, 298.15 K, ±0.5 kcal/mol)

### CS(=O)(=O)CC#CCN

bond: radicals formed | bond dissociation enthalpy (kcal/mol)
C-S: methyl radical, [CH3] + NCC#CC[S](=O)=O | 72.6
C-S: C[S](=O)=O + [CH2]C#CCN | 59.1
C-C: [CH2]S(C)(=O)=O + [C]#CCN | 125.5
C-C: [C]#CCS(C)(=O)=O + [CH2]N | 118.2
C-N: [CH2]C#CCS(C)(=O)=O + amino radical, [NH2] | 73.8
C-H: [CH2]S(=O)(=O)CC#CCN + hydrogen atom, [H] | 104.7
C-H: CS(=O)(=O)[CH]C#CCN + hydrogen atom, [H] | 90.4
C-H: CS(=O)(=O)CC#C[CH]N + hydrogen atom, [H] | 81.1
N-H: CS(=O)(=O)CC#CC[NH] + hydrogen atom, [H] | 101.5

### CS(=O)(=O)CC#CCS(C)(=O)=O

C-S: methyl radical, [CH3] + CS(=O)(=O)CC#CC[S](=O)=O | 75.8
C-S: C[S](=O)=O + [CH2]C#CCS(C)(=O)=O | 62.7
C-C: [CH2]S(C)(=O)=O + [C]#CCS(C)(=O)=O | 130.9
C-H: [CH2]S(=O)(=O)CC#CCS(C)(=O)=O + hydrogen atom, [H] | 104.7
C-H: CS(=O)(=O)[CH]C#CCS(C)(=O)=O + hydrogen atom, [H] | 92.0

### CS(=O)(=O)CC#CCc1ccccc1

C-S: methyl radical, [CH3] + O=[S](=O)CC#CCc1ccccc1 | 73.4
C-S: C[S](=O)=O + [CH2]C#CCc1ccccc1 | 60.7
C-C: [CH2]S(C)(=O)=O + [C]#CCc1ccccc1 | 127.7
C-C: [C]#CCS(C)(=O)=O + benzyl radical, [CH2]c1ccccc1 | 115.0
C-C: [CH2]C#CCS(C)(=O)=O + phenyl radical, [c]1ccccc1 | 92.5
C-H: [CH2]S(=O)(=O)CC#CCc1ccccc1 + hydrogen atom, [H] | 104.9
C-H: CS(=O)(=O)[CH]C#CCc1ccccc1 + hydrogen atom, [H] | 90.7
C-H: CS(=O)(=O)CC#C[CH]c1ccccc1 + hydrogen atom, [H] | 79.7
C-H: CS(=O)(=O)CC#CCc1[c]cccc1 + hydrogen atom, [H] | 112.6
C-H: CS(=O)(=O)CC#CCc1c[c]ccc1 + hydrogen atom, [H] | 112.7
C-H: CS(=O)(=O)CC#CCc1cc[c]cc1 + hydrogen atom, [H] | 113.0

### CSCC#CCC(C)(C)C

C-S: methyl radical, [CH3] + CC(C)(C)CC#CC[S] | 75.2
C-S: C[S] + [CH2]C#CCC(C)(C)C | 61.2
C-C: [CH2]SC + [C]#CCC(C)(C)C | 116.3
C-C: [C]#CCSC + [CH2]C(C)(C)C | 126.7
C-C: [CH2]C#CCSC + tert-butyl radical, C[C](C)C | 77.0
C-C: CSCC#CC[C](C)C + methyl radical, [CH3] | 88.9
C-H: [CH2]SCC#CCC(C)(C)C + hydrogen atom, [H] | 94.3
C-H: CS[CH]C#CCC(C)(C)C + hydrogen atom, [H] | 82.4
C-H: CSCC#C[CH]C(C)(C)C + hydrogen atom, [H] | 89.7
C-H: [CH2]C(C)(C)CC#CCSC + hydrogen atom, [H] | 102.6